Tautomers, computed (gas phase, 298.15 K, machine-learned potential, ±0.4 kcal/mol)

tautomer A: tautomer B, ΔH (A to B) (kcal/mol), ΔG (A to B) (kcal/mol)
C=CC1C=C(C(=N)O)C1: C=CC1C=C(C(N)=O)C1, -10.0, -11.4
S=c1cc(Cl)cc[nH]1: Sc1cc(Cl)ccn1, -1.7, -2.1
C=C(O)ONCC(F)F: CC(=O)ONCC(F)F, -24.3, -25.1
CNC(O)=CC=[N+]=[N-]: CNC(=O)CC=[N+]=[N-], -18.2, -19.4
CN=C(O)CC=[N+]=[N-]: CNC(=O)CC=[N+]=[N-], -13.4, -14.0
CN(CCl)C(O)C=N: CN(CCl)C(=O)CN, -19.6, -20.9
CN(CCl)C(O)=CN: CN(CCl)C(=O)CN, -16.8, -18.1
CSCN=C(O)NCN: CSCNC(=O)NCN, -13.8, -14.1
CSCNC(O)=NCN: CSCNC(=O)NCN, -14.7, -15.1